Isomers (computed, gas phase, 298.15 K, ±1.1 kJ/mol)

**C8H15ClOSi**

{"isomer": "C[Si](C)(C)/C=C/[C@@H](C=O)CCl", "delta_h_relative_to_the_lowest_isomer_listed_kj_per_mol": 0}
{"isomer": "C[Si](C)(C)/C=C\\[C@@H](C=O)CCl", "delta_h_relative_to_the_lowest_isomer_listed_kj_per_mol": 6}

**C11H15FN2O5S**

{"isomer": "CO[C@@]1(S(=O)(=O)c2ccc(C(C)=O)o2)NCNC[C@H]1F", "delta_h_relative_to_the_lowest_isomer_listed_kj_per_mol": 10}
{"isomer": "CO[C@@]1(S(=O)(=O)c2ccc(C(C)=O)o2)NCNC[C@@H]1F", "delta_h_relative_to_the_lowest_isomer_listed_kj_per_mol": 0}